# Computed reaction enthalpies from bond strengths (gas phase, 298.15 K, bond dissociation enthalpies in kcal/mol, ±0.6 kcal/mol)

C[Si](C)(C)C1CCC(C(F)F)C1=O + hydrogen ([H][H]) -> FCF + C[Si](C)(C)C1CCCC1=O; broken C-C in C[Si](C)(C)C1CCC(C(F)F)C1=O 87.7, H-H in hydrogen ([H][H]) 104.1; formed C-H in FCF 101.6, C-H in C[Si](C)(C)C1CCCC1=O 92.1; ΔH 191.8 - 193.7 = -1.9 kcal/mol